Calculated proton affinities (gas phase, 298.15 K, from a machine-learned potential, ±0.6 kcal/mol)

N#Cc1ccc(CCOC=O)cc1

ion formed: atom, proton affinity (kcal/mol)
[NH+]#Cc1ccc(CCOC=O)cc1: N, 195.7
N#Cc1ccc(CCOC=[OH+])cc1: O, 190.3
N#Cc1ccc(CC[OH+]C=O)cc1: O, 171.7

C=CC(=O)OCC(F)(F)F

C=CC(=[OH+])OCC(F)(F)F: O, 189.5

CC(=O)N1CCN(CO)CC1

CC(=O)N1CC[NH+](CO)CC1: N, 221.7
CC(=[OH+])N1CCN(CO)CC1: O, 221.1

CC(C)(C)C(O)C(=O)OCC(F)(F)F

CC(C)(C)C(O)C(=[OH+])OCC(F)(F)F: O, 197.3
CC(C)(C)C([OH2+])C(=O)OCC(F)(F)F: O, 192.2
CC(C)(C)C(O)C(=O)[OH+]CC(F)(F)F: O, 180.2

O=C(CC(F)(F)F)OCc1ccccc1

[OH+]=C(CC(F)(F)F)OCc1ccccc1: O, 195.6
O=C(CC(F)(F)F)[OH+]Cc1ccccc1: O, 180.3

CCOc1ccnc(SCc2cc3ncncc3o2)n1

CCOc1ccnc(SCc2cc3nc[nH+]cc3o2)n1: N, 225.6
CCOc1ccnc(SCc2cc3[nH+]cncc3o2)n1: N, 224.2
CCOc1cc[nH+]c(SCc2cc3ncncc3o2)n1: N, 222.6
CCOc1ccnc(SCc2cc3ncncc3o2)[nH+]1: N, 216.1
CCOc1ccnc([SH+]Cc2cc3ncncc3o2)n1: S, 196.6
CC[OH+]c1ccnc(SCc2cc3ncncc3o2)n1: O, 179.1